Conformers, computed (isolated molecules, atoms numbered as in the SMILES, hydrogens last, ±0.1 kcal/mol)

C=C[C@@H]1NNCCC[C@@H]1CCO:

conformer: shape | energy above the lowest (kcal/mol)
1: C1-C2-C3-N4 3°; C8-C9-C10-C11 57°; C9-C10-C11-O12 173°; C10-C11-O12-H30 60° | 0.00
2: C1-C2-C3-N4 -126°; C8-C9-C10-C11 176°; C9-C10-C11-O12 -170°; C10-C11-O12-H30 -61° | 0.22
3: C1-C2-C3-N4 -120°; C8-C9-C10-C11 76°; C9-C10-C11-O12 179°; C10-C11-O12-H30 58° | 0.37
4: C1-C2-C3-N4 1°; C8-C9-C10-C11 -72°; C9-C10-C11-O12 172°; C10-C11-O12-H30 176° | 0.40
5: C1-C2-C3-N4 12°; C8-C9-C10-C11 137°; C9-C10-C11-O12 -61°; C10-C11-O12-H30 -62° | 1.13

C#Cc1ccc(C=C)c(CNc2ccccn2)c1[Si](C)(C)C:

1: C5-C6-C7-C8 37°; C6-C9-C10-N11 60°; C9-C10-N11-C12 72°; C10-N11-C12-C13 -161°; C9-C18-Si19-C20 120° | 0.00
2: C5-C6-C7-C8 33°; C6-C9-C10-N11 -90°; C9-C10-N11-C12 175°; C10-N11-C12-C13 -170°; C9-C18-Si19-C20 1° | 0.10
3: C5-C6-C7-C8 -32°; C6-C9-C10-N11 77°; C9-C10-N11-C12 171°; C10-N11-C12-C13 -166°; C9-C18-Si19-C20 53° | 0.12
4: C5-C6-C7-C8 32°; C6-C9-C10-N11 79°; C9-C10-N11-C12 -175°; C10-N11-C12-C13 166°; C9-C18-Si19-C20 2° | 0.16
5: C5-C6-C7-C8 -38°; C6-C9-C10-N11 -118°; C9-C10-N11-C12 176°; C10-N11-C12-C13 16°; C9-C18-Si19-C20 131° | 1.08

NC[C@@H]1CC[C@@H](OC(F)(F)F)C1:

1: H13-N1-C2-C3 -76°; N1-C2-C3-C4 57°; C5-C6-O7-C8 -148°; C6-O7-C8-F9 64° | 0.00
2: H13-N1-C2-C3 -77°; N1-C2-C3-C4 57°; C5-C6-O7-C8 -100°; C6-O7-C8-F9 -64° | 0.00
3: H13-N1-C2-C3 58°; N1-C2-C3-C4 -62°; C5-C6-O7-C8 -148°; C6-O7-C8-F9 -177° | 0.64
4: H13-N1-C2-C3 59°; N1-C2-C3-C4 -179°; C5-C6-O7-C8 -150°; C6-O7-C8-F9 -177° | 0.64
5: H13-N1-C2-C3 -66°; N1-C2-C3-C4 -61°; C5-C6-O7-C8 -92°; C6-O7-C8-F9 176° | 0.66

NC[C@@H]1CC[C@H](OC(F)(F)F)C1:

1: H13-N1-C2-C3 -174°; N1-C2-C3-C4 -62°; C5-C6-O7-C8 147°; C6-O7-C8-F9 177° | 0.00
2: H13-N1-C2-C3 -66°; N1-C2-C3-C4 -175°; C5-C6-O7-C8 150°; C6-O7-C8-F9 56° | 0.26
3: H13-N1-C2-C3 -66°; N1-C2-C3-C4 -61°; C5-C6-O7-C8 99°; C6-O7-C8-F9 -57° | 0.45
4: H13-N1-C2-C3 54°; N1-C2-C3-C4 61°; C5-C6-O7-C8 100°; C6-O7-C8-F9 64° | 0.57
5: H13-N1-C2-C3 -71°; N1-C2-C3-C4 -179°; C5-C6-O7-C8 87°; C6-O7-C8-F9 -58° | 0.64